## Isomers (calculated, gas phase, 298.15 K, from a machine-learned potential, ±1.1 kJ/mol)

### C11H22ClN3O3

| isomer | relative enthalpy (kJ/mol) |
| --- | --- |
| CNCN(C)[C@H]1C[C@@H](NC(C)=O)OC[C@@]1(Cl)OC | 0.0 |
| CNCN(C)[C@H]1C[C@@H](NC(C)=O)OC[C@]1(Cl)OC | 15.6 |
| CNCN(C)[C@H]1C[C@H](NC(C)=O)OC[C@@]1(Cl)OC | 17.8 |
| CNCN(C)[C@H]1C[C@H](NC(C)=O)OC[C@]1(Cl)OC | 19.5 |

### C11H14N2S

| isomer | relative enthalpy (kJ/mol) |
| --- | --- |
| C=C[C@H](S/C=C\CN)c1ccncc1 | 0.0 |
| C=C[C@H](S/C=C/CN)c1ccncc1 | 1.3 |

### C11H14ClN5OSSi

| isomer | relative enthalpy (kJ/mol) |
| --- | --- |
| CSc1cnc(/N=N/c2nc(Cl)no2)cc1[Si](C)(C)C | 0.0 |
| CSc1cnc(/N=N\c2nc(Cl)no2)cc1[Si](C)(C)C | 21.1 |

### C5H9ClO3

| isomer | relative enthalpy (kJ/mol) |
| --- | --- |
| CC(=O)C[C@H](O)[C@H](O)Cl | 0.0 |
| CC(=O)C[C@H](O)[C@@H](O)Cl | 1.7 |